Enthalpies of homolysis, computed (gas phase, 298.15 K, some bonds left out, ±1.9 kJ/mol)

methoxyacetylene, C#COC:

{"bond": "C-O", "radicals_formed": "C#C[O] + methyl radical, [CH3]", "enthalpy_of_homolysis_kj_per_mol": 210}
{"bond": "C-H", "radicals_formed": "C#CO[CH2] + hydrogen atom, [H]", "enthalpy_of_homolysis_kj_per_mol": 418}
{"bond": "C-O", "radicals_formed": "[C]#C + methoxy radical, C[O]", "enthalpy_of_homolysis_kj_per_mol": 475}
{"bond": "C-H", "radicals_formed": "[C]#COC + hydrogen atom, [H]", "enthalpy_of_homolysis_kj_per_mol": 525}

CSNC(=O)NN(C)C:

{"bond": "C-S", "radicals_formed": "methyl radical, [CH3] + CN(C)NC(=O)N[S]", "enthalpy_of_homolysis_kj_per_mol": 265}
{"bond": "C-N", "radicals_formed": "C[N]NC(=O)NSC + methyl radical, [CH3]", "enthalpy_of_homolysis_kj_per_mol": 272}
{"bond": "N-N", "radicals_formed": "CSNC([NH])=O + C[N]C", "enthalpy_of_homolysis_kj_per_mol": 290}
{"bond": "N-S", "radicals_formed": "C[S] + CN(C)NC([NH])=O", "enthalpy_of_homolysis_kj_per_mol": 304}
{"bond": "C-N", "radicals_formed": "CS[NH] + CN(C)N[C]=O", "enthalpy_of_homolysis_kj_per_mol": 316}
{"bond": "C-N", "radicals_formed": "CSN[C]=O + CN(C)[NH]", "enthalpy_of_homolysis_kj_per_mol": 318}
{"bond": "N-H", "radicals_formed": "CSNC(=O)[N]N(C)C + hydrogen atom, [H]", "enthalpy_of_homolysis_kj_per_mol": 348}
{"bond": "N-H", "radicals_formed": "CS[N]C(=O)NN(C)C + hydrogen atom, [H]", "enthalpy_of_homolysis_kj_per_mol": 368}
{"bond": "C-H", "radicals_formed": "[CH2]N(C)NC(=O)NSC + hydrogen atom, [H]", "enthalpy_of_homolysis_kj_per_mol": 400}
{"bond": "C-H", "radicals_formed": "[CH2]SNC(=O)NN(C)C + hydrogen atom, [H]", "enthalpy_of_homolysis_kj_per_mol": 401}

O=CCC(O)[SiH3]:

{"bond": "C-C", "radicals_formed": "[CH2]C=O + O[CH][SiH3]", "enthalpy_of_homolysis_kj_per_mol": 315}
{"bond": "C-Si", "radicals_formed": "O=CC[CH]O + [SiH3]", "enthalpy_of_homolysis_kj_per_mol": 322}
{"bond": "C-C", "radicals_formed": "formyl radical, [CH]=O + [CH2]C(O)[SiH3]", "enthalpy_of_homolysis_kj_per_mol": 348}
{"bond": "C-H", "radicals_formed": "O=CC[C](O)[SiH3] + hydrogen atom, [H]", "enthalpy_of_homolysis_kj_per_mol": 373}
{"bond": "C-O", "radicals_formed": "O=CC[CH][SiH3] + hydroxyl radical, [OH]", "enthalpy_of_homolysis_kj_per_mol": 373}
{"bond": "C-H", "radicals_formed": "O=[C]CC(O)[SiH3] + hydrogen atom, [H]", "enthalpy_of_homolysis_kj_per_mol": 376}
{"bond": "C-H", "radicals_formed": "O=C[CH]C(O)[SiH3] + hydrogen atom, [H]", "enthalpy_of_homolysis_kj_per_mol": 381}
{"bond": "Si-H", "radicals_formed": "O=CCC(O)[SiH2] + hydrogen atom, [H]", "enthalpy_of_homolysis_kj_per_mol": 388}
{"bond": "O-H", "radicals_formed": "[O]C([SiH3])CC=O + hydrogen atom, [H]", "enthalpy_of_homolysis_kj_per_mol": 416}

CC1(CO)COCSC1:

{"bond": "C-C", "radicals_formed": "C[C]1COCSC1 + [CH2]O", "enthalpy_of_homolysis_kj_per_mol": 356}
{"bond": "C-C", "radicals_formed": "methyl radical, [CH3] + OC[C]1COCSC1", "enthalpy_of_homolysis_kj_per_mol": 370}
{"bond": "C-H", "radicals_formed": "CC1(CO)CO[CH]SC1 + hydrogen atom, [H]", "enthalpy_of_homolysis_kj_per_mol": 387}
{"bond": "C-H", "radicals_formed": "CC1(CO)[CH]SCOC1 + hydrogen atom, [H]", "enthalpy_of_homolysis_kj_per_mol": 392}
{"bond": "C-O", "radicals_formed": "[CH2]C1(C)COCSC1 + hydroxyl radical, [OH]", "enthalpy_of_homolysis_kj_per_mol": 398}
{"bond": "C-H", "radicals_formed": "CC1([CH]O)COCSC1 + hydrogen atom, [H]", "enthalpy_of_homolysis_kj_per_mol": 400}
{"bond": "C-H", "radicals_formed": "[CH2]C1(CO)COCSC1 + hydrogen atom, [H]", "enthalpy_of_homolysis_kj_per_mol": 428}
{"bond": "O-H", "radicals_formed": "CC1(C[O])COCSC1 + hydrogen atom, [H]", "enthalpy_of_homolysis_kj_per_mol": 436}